Heats of reaction, calculated (gas phase, 298.15 K, ±0.4 to 0.9 kcal/mol):

reaction: reaction enthalpy (kcal/mol); ΔG (kcal/mol)
CP(C)C(=C=O)CCN + chlorine, ClCl → CP(C)C(=C=O)C(Cl)CN + hydrogen chloride, Cl: -30.9; -30.4
CP(C)C(=C=O)CCN + chlorine, ClCl → CP(CCl)C(=C=O)CCN + hydrogen chloride, Cl: -26.0; -25.7
CP(C)C(=C=O)CCN + methane, C → CCCN + CP(C)C=C=O: 3.8; 1.1
CP(C)C(=C=O)CCN + methane, C → CC(=C=O)P(C)C + ethylamine, CCN: 4.6; 1.7
CC[SiH2]P(C)C + methane, C → ethane, CC + C[SiH2]P(C)C: -0.1; -1.1
CC[SiH2]P(C)C + chlorine, ClCl → CP(C)[SiH2]CCCl + hydrogen chloride, Cl: -29.3; -28.8
CC[SiH2]P(C)C + chlorine, ClCl → CC[SiH2]P(C)CCl + hydrogen chloride, Cl: -27.4; -26.5
CC1=CCCS1(=O)=O + water, O → CC1(O)CCCS1(=O)=O: -12.1; 0.0
CC1=CCCS1(=O)=O + bromine, BrBr → CC1(Br)C(Br)CCS1(=O)=O: -22.7; -10.4
CC1=CCCS1(=O)=O + hydrogen, [H][H] → CC1CCCS1(=O)=O: -27.3; -18.0
CC1=CCCS1(=O)=O + chlorine, ClCl → CC1=CCC(Cl)S1(=O)=O + hydrogen chloride, Cl: -24.4; -23.7
C=NCN + hydrogen, [H][H] → CNCN: -23.5; -14.9
C=NCN + chlorine, ClCl → C=NC(N)Cl + hydrogen chloride, Cl: -33.3; -32.8
N#CC(O)C(=O)OCC(=O)O + methane, C → CC(=O)OCC(=O)O + N#CCO: 0.7; -2.3
N#CC(O)C(=O)OCC(=O)O + methane, C → CC(O)C#N + O=COCC(=O)O: 4.3; 2.0
N#CC(O)C(=O)OCC(=O)O + chlorine, ClCl → N#CC(O)C(=O)OC(Cl)C(=O)O + hydrogen chloride, Cl: -22.7; -22.1
N#CC(O)C(=O)OCC(=O)O + water, O → NC(=O)C(O)C(=O)OCC(=O)O: -26.6; -14.0
O=C(C=CCc1ccccc1)CO + 1,3-butadiene, C=CC=C → O=C(CO)C1CC=CCC1Cc1ccccc1: -37.9; -22.8
O=C(C=CCc1ccccc1)CO + hydrogen bromide, Br → O=C(CO)CC(Br)Cc1ccccc1: -15.6; -4.1
O=C(C=CCc1ccccc1)CO + hydrogen, [H][H] → O=C(CO)CCCc1ccccc1: -26.9; -18.3
O=C(C=CCc1ccccc1)CO + nitric acid, O[N+](=O)[O-] → O=C(C=CCc1ccc([N+](=O)[O-])cc1)CO + water, O: -30.0; -28.4